Geometry of O=C[C@]1(CC[C@@H]2CNCc3nncnc32)CCN[C@H](O)N1, C13H20N6O2 (calculated, isolated molecules, Å, at the energy minimum)

41
O=C[C@]1(CC[C@@H]2CNCc3nncnc32)CCN[C@H](O)N1 C13H20N6O2
N -1.14 0.09 5.10
C -1.48 -2.00 3.93
H -0.02 -1.70 -0.92
H -1.61 -1.93 1.33
C -0.87 -0.63 4.02
C -0.89 1.33 -3.64
H 0.61 2.71 4.37
H 1.24 1.66 -1.06
H -0.92 0.22 0.40
H -0.20 -2.91 0.99
H -0.41 3.14 -2.81
H -1.90 1.70 -3.85
H 1.62 -1.14 -0.61
H -1.37 0.90 -1.59
C 0.26 -0.94 1.76
N -0.01 2.48 -3.47
H -1.47 -0.50 -2.66
H -0.57 0.78 -4.52
C 0.12 -0.08 0.50
H -2.53 -1.91 3.63
C -0.90 0.40 -2.44
H -1.48 -2.46 4.92
N 1.41 1.17 -1.93
N 0.49 1.07 3.11
C 0.59 -0.81 -0.75
N -0.81 -2.87 2.98
C 1.32 2.11 -3.03
H 1.83 3.02 -2.71
H 0.09 -3.17 3.35
H 1.31 -1.26 1.85
O 0.49 -1.63 -3.82
C 0.18 1.73 4.23
C 0.53 0.02 -2.05
C -0.05 -0.13 2.99
H 2.24 -0.94 -3.08
H 0.71 0.83 0.67
C 1.14 -0.92 -3.10
O 1.98 1.49 -4.10
N -0.61 1.31 5.22
H 1.68 1.95 -4.90
C -0.62 -2.20 1.70

Rotational constants (GHz): 0.643, 0.145, 0.128